# Heats of reaction (computed, gas phase, 298.15 K, ±3 kJ/mol)

| reaction | type | heat of reaction (kJ/mol) |
| --- | --- | --- |
| CC(=O)CC(O)P(C)C + methane (C) → acetone (CC(C)=O) + CC(O)P(C)C | exchange of groups with methane | 22 |